**Enthalpies of homolysis (calculated, isolated molecules, 298.15 K, from a machine-learned potential, ±0.02 eV)**

**C=Cc1ccc(S)[nH]1**

bond	radicals formed	enthalpy of homolysis (eV)
C-C	vinyl radical ([CH]=C) + Sc1cc[c][nH]1	5.408
C-H	C=Cc1c[c]c(S)[nH]1 + hydrogen atom ([H])	5.205
C-H	C=Cc1[c]cc(S)[nH]1 + hydrogen atom ([H])	5.174
C-H	[CH]=Cc1ccc(S)[nH]1 + hydrogen atom ([H])	4.881
C-H	C=[C]c1ccc(S)[nH]1 + hydrogen atom ([H])	4.505
C-S	C=Cc1cc[c][nH]1 + sulfanyl radical ([SH])	4.140
N-H	C=CC1=CC=C(S)[N]1 + hydrogen atom ([H])	3.599
S-H	C=Cc1ccc([S])[nH]1 + hydrogen atom ([H])	3.001

**O=C1CCCCC1S**

bond	radicals formed	enthalpy of homolysis (eV)
C-H	O=C1CC[CH]CC1S + hydrogen atom ([H])	4.312
C-H	O=C1C[CH]CCC1S + hydrogen atom ([H])	4.290
C-H	O=C1CCC[CH]C1S + hydrogen atom ([H])	4.243
C-H	O=C1[CH]CCCC1S + hydrogen atom ([H])	3.975
S-H	O=C1CCCCC1[S] + hydrogen atom ([H])	3.802
C-H	O=C1CCCC[C]1S + hydrogen atom ([H])	3.454
C-S	O=C1[CH]CCCC1 + sulfanyl radical ([SH])	2.862

**O=C(CO)NC[N+](=O)[O-]**

bond	radicals formed	enthalpy of homolysis (eV)
N-H	O=C(CO)[N]C[N+](=O)[O-] + hydrogen atom ([H])	4.839
O-H	[O]CC(=O)NC[N+](=O)[O-] + hydrogen atom ([H])	4.584
C-N	O=[C]CO + [NH]C[N+](=O)[O-]	4.233
C-N	[NH]C(=O)CO + [CH2][N+](=O)[O-]	4.212
C-O	[CH2]C(=O)NC[N+](=O)[O-] + hydroxyl radical ([OH])	3.953
C-H	O=C(CO)N[CH][N+](=O)[O-] + hydrogen atom ([H])	3.854
C-C	O=[C]NC[N+](=O)[O-] + [CH2]O	3.816
C-H	O=C([CH]O)NC[N+](=O)[O-] + hydrogen atom ([H])	3.659
C-N	[CH2]NC(=O)CO + O=[N+][O-]	2.386

**OCCC=NCCO**

bond	radicals formed	enthalpy of homolysis (eV)
O-H	[O]CCC=NCCO + hydrogen atom ([H])	4.686
O-H	[O]CCN=CCCO + hydrogen atom ([H])	4.600
C-H	OCC[C]=NCCO + hydrogen atom ([H])	4.239
C-O	hydroxyl radical ([OH]) + [CH2]CC=NCCO	4.201
C-H	O[CH]CN=CCCO + hydrogen atom ([H])	4.197
C-O	[CH2]CN=CCCO + hydroxyl radical ([OH])	4.160
C-H	O[CH]CC=NCCO + hydrogen atom ([H])	4.086
C-C	[CH2]CO + [CH]=NCCO	4.057
C-H	OC[CH]C=NCCO + hydrogen atom ([H])	3.879
C-H	OC[CH]N=CCCO + hydrogen atom ([H])	3.858
C-N	[N]=CCCO + [CH2]CO	3.397
C-C	[CH2]O + [CH2]C=NCCO	3.384
C-C	[CH2]N=CCCO + [CH2]O	3.341